## Enthalpies of homolysis (computed, isolated molecules, 298.15 K, ±2 kJ/mol)

### CC(C)(Cl)CC(=O)O

bond: radicals formed | enthalpy of homolysis (kJ/mol)
C-C: C[C](C)Cl + [CH2]C(=O)O | 344.9
C-Cl: C[C](C)CC(=O)O + chlorine atom ([Cl]) | 350.8
C-C: methyl radical ([CH3]) + C[C](Cl)CC(=O)O | 369.9
C-C: [CH2]C(C)(C)Cl + O=[C]O | 382.4
C-H: CC(C)(Cl)[CH]C(=O)O + hydrogen atom ([H]) | 402.7
C-H: [CH2]C(C)(Cl)CC(=O)O + hydrogen atom ([H]) | 427.1
C-O: CC(C)(Cl)C[C]=O + hydroxyl radical ([OH]) | 456.2
O-H: CC(C)(Cl)CC([O])=O + hydrogen atom ([H]) | 461.1

### O=C(CB(O)O)OP(=O)(O)O

C-H: O=C([CH]B(O)O)OP(=O)(O)O + hydrogen atom ([H]) | 394.3
C-C: O=[C]OP(=O)(O)O + [CH2]B(O)O | 397.0
C-O: O=[C]CB(O)O + [O]P(=O)(O)O | 422.6
C-B: [CH2]C(=O)OP(=O)(O)O + O[B]O | 430.1
O-P: [O]C(=O)CB(O)O + O=[P](O)O | 459.2
O-H: [O]P(=O)(O)OC(=O)CB(O)O + hydrogen atom ([H]) | 484.5
O-H: [O]B(O)CC(=O)OP(=O)(O)O + hydrogen atom ([H]) | 488.2
O-P: O=C(CB(O)O)O[P](=O)O + hydroxyl radical ([OH]) | 517.2
B-O: O=C(C[B]O)OP(=O)(O)O + hydroxyl radical ([OH]) | 629.3

### NCc1ccoc1N

C-N: amino radical ([NH2]) + [CH2]c1ccoc1N | 311.8
N-H: [NH]c1occc1CN + hydrogen atom ([H]) | 328.4
C-H: N[CH]c1ccoc1N + hydrogen atom ([H]) | 347.3
N-H: [NH]Cc1ccoc1N + hydrogen atom ([H]) | 419.0
C-C: [CH2]N + Nc1[c]cco1 | 439.8
C-N: NCc1[c]occ1 + amino radical ([NH2]) | 473.3
C-H: NCc1[c]coc1N + hydrogen atom ([H]) | 498.8
C-H: NCc1c[c]oc1N + hydrogen atom ([H]) | 503.9

### C=COC(C=Cc1cccs1)C1CO1

C-O: C=C[O] + [CH](C=Cc1cccs1)C1CO1 | 186.0
C-C: C=CO[CH]C=Cc1cccs1 + [CH]1CO1 | 306.8
C-H: C=CO[C](C=Cc1cccs1)C1CO1 + hydrogen atom ([H]) | 321.6
C-C: C=CO[CH]C1CO1 + [CH]=Cc1cccs1 | 406.8
C-O: vinyl radical ([CH]=C) + [O]C(C=Cc1cccs1)C1CO1 | 422.5
C-H: C=COC(C=[C]c1cccs1)C1CO1 + hydrogen atom ([H]) | 427.7
C-H: C=COC(C=Cc1cccs1)[C]1CO1 + hydrogen atom ([H]) | 434.0
C-H: C=COC(C=Cc1cccs1)C1[CH]O1 + hydrogen atom ([H]) | 435.5
C-H: C=COC([C]=Cc1cccs1)C1CO1 + hydrogen atom ([H]) | 460.6
C-H: C=[C]OC(C=Cc1cccs1)C1CO1 + hydrogen atom ([H]) | 460.7
C-H: [CH]=COC(C=Cc1cccs1)C1CO1 + hydrogen atom ([H]) | 470.1
C-H: C=COC(C=Cc1c[c]cs1)C1CO1 + hydrogen atom ([H]) | 483.5
C-H: C=COC(C=Cc1[c]ccs1)C1CO1 + hydrogen atom ([H]) | 484.4
C-H: C=COC(C=Cc1cc[c]s1)C1CO1 + hydrogen atom ([H]) | 491.8
C-C: [CH]=CC(OC=C)C1CO1 + [c]1cccs1 | 517.2